Geometry of Cc1nc(C[C@]23CCCC[C@@H]2CCc2nocc23)ccc1Cl, C18H21ClN2O (computed, isolated molecules, Å, at the energy minimum):

Rotational constants (GHz): 0.431, 0.182, 0.143

43
Cc1nc(C[C@]23CCCC[C@@H]2CCc2nocc23)ccc1Cl C18H21ClN2O
H -4.86 -1.92 0.27
H 3.17 3.20 -0.33
H 0.07 -2.50 0.68
C -3.27 1.85 0.88
H -1.43 1.27 -2.23
H 2.38 -1.31 1.56
C -1.32 0.46 0.99
C -1.89 1.73 0.90
H -4.82 -1.82 2.02
H 2.68 -0.34 -1.31
H 2.53 -2.82 -1.09
Cl -5.75 0.81 0.94
C 2.33 -0.17 -0.28
H 0.62 -1.30 -2.07
H 2.30 -3.54 0.50
C 2.91 2.24 -0.79
C 0.56 -2.52 -0.29
N -2.08 -0.65 1.06
C 0.80 0.01 -0.39
C 2.07 -2.66 -0.11
C -0.46 1.68 -1.99
H 0.62 1.15 1.44
C 0.58 1.23 -1.24
C 0.21 -1.24 -1.05
H -3.75 2.82 0.82
H 3.62 2.09 -1.61
H 4.10 0.87 0.38
H 3.79 -1.52 0.54
C -3.41 -0.55 1.04
H -0.87 -1.15 -1.15
C -4.20 -1.82 1.13
C 2.70 -1.42 0.52
H 0.38 -0.58 1.66
N 1.10 3.27 -2.11
H -3.51 -2.66 1.16
C 0.17 0.26 1.01
C 1.54 2.28 -1.36
H 0.17 -3.38 -0.82
O -0.19 2.88 -2.51
C -4.03 0.70 0.95
H 2.64 1.39 1.19
H -1.25 2.60 0.85
C 3.04 1.09 0.22